## Proton affinities (computed, isolated molecules, 298.15 K, from a machine-learned potential, ±0.5 kcal/mol)

### CCCC(=O)OCC=O

ion formed,atom,proton affinity (kcal/mol)
CCCC(=[OH+])OCC=O,O,198.6
CCCC(=O)[OH+]CC=O,O,184.7

### O=C(O)C1CCNCC1

ion formed,atom,proton affinity (kcal/mol)
O=C(O)C1CC[NH2+]CC1,N,228.2

### O=[N+]([O-])c1cscn1

ion formed,atom,proton affinity (kcal/mol)
O=[N+]([O-])c1csc[nH+]1,N,201.4